Enthalpies of homolysis (computed, isolated molecules, 298.15 K, ±0.02 eV)

COC(=O)c1nc(C(N)=O)cs1:

bond,radicals formed,enthalpy of homolysis (eV)
C-O,[CH3] + NC(=O)c1csc(C([O])=O)n1,3.902
C-O,C[O] + NC(=O)c1csc([C]=O)n1,4.352
C-C,CO[C]=O + NC(=O)c1cs[c]n1,4.526
C-C,COC(=O)c1n[c]cs1 + N[C]=O,4.611
C-N,COC(=O)c1nc([C]=O)cs1 + [NH2],4.521
C-H,[CH2]OC(=O)c1nc(C(N)=O)cs1 + [H],4.320
N-H,COC(=O)c1nc(C([NH])=O)cs1 + [H],5.049
C-H,COC(=O)c1nc(C(N)=O)[c]s1 + [H],5.227

COC(=O)c1nc(Cc2ccccc2)cs1:

bond,radicals formed,enthalpy of homolysis (eV)
C-O,[CH3] + [O]C(=O)c1nc(Cc2ccccc2)cs1,3.856
C-O,C[O] + O=[C]c1nc(Cc2ccccc2)cs1,4.322
C-C,CO[C]=O + [c]1nc(Cc2ccccc2)cs1,4.491
C-C,COC(=O)c1n[c]cs1 + [CH2]c1ccccc1,4.122
C-C,[CH2]c1csc(C(=O)OC)n1 + [c]1ccccc1,4.022
C-H,[CH2]OC(=O)c1nc(Cc2ccccc2)cs1 + [H],4.307
C-H,COC(=O)c1nc([CH]c2ccccc2)cs1 + [H],3.562
C-H,COC(=O)c1nc(Cc2[c]cccc2)cs1 + [H],4.892
C-H,COC(=O)c1nc(Cc2c[c]ccc2)cs1 + [H],4.886
C-H,COC(=O)c1nc(Cc2cc[c]cc2)cs1 + [H],4.900
C-H,COC(=O)c1nc(Cc2ccccc2)[c]s1 + [H],5.154

COC(=O)c1nc(N(C)C)cs1:

bond,radicals formed,enthalpy of homolysis (eV)
C-O,[CH3] + CN(C)c1csc(C([O])=O)n1,3.847
C-O,C[O] + CN(C)c1csc([C]=O)n1,4.319
C-C,CO[C]=O + CN(C)c1cs[c]n1,4.509
C-N,COC(=O)c1n[c]cs1 + C[N]C,4.359
C-N,C[N]c1csc(C(=O)OC)n1 + [CH3],3.091
C-H,[CH2]OC(=O)c1nc(N(C)C)cs1 + [H],4.304
C-H,[CH2]N(C)c1csc(C(=O)OC)n1 + [H],3.974
C-H,COC(=O)c1nc(N(C)C)[c]s1 + [H],4.893